Calculated acidities of CCc1cc(O)c(C)cc1C(C)C (isolated molecules, 298.15 K, ±0.6 kcal/mol):

| ion formed | atom | deprotonation enthalpy (kcal/mol) |
| --- | --- | --- |
| CCc1cc([O-])c(C)cc1C(C)C | O | 348.8 |